## Calculated tautomeric equilibria (gas phase, 298.15 K, ±2 kJ/mol)

tautomer A	tautomer B	ΔH (A to B) (kJ/mol)	ΔG (A to B) (kJ/mol)
CCN=C(O)c1cccc(CN)c1	CCNC(=O)c1cccc(CN)c1	-59	-60